Reaction energies (calculated, gas phase, 298.15 K, from a machine-learned potential, ±0.9 kcal/mol)

{"reaction": "CSc1cccc(Cc2cccs2)c1 + O[N+](=O)[O-] (nitric acid) -> CSc1cccc(Cc2cccs2)c1[N+](=O)[O-] + O (water)", "type": "nitration of the aromatic ring with nitric acid", "heat_of_reaction_kcal_per_mol": -25.3, "delta_g_kcal_per_mol": -23.5}
{"reaction": "CSc1cccc(Cc2cccs2)c1 + O[N+](=O)[O-] (nitric acid) -> CSc1cccc(Cc2cc([N+](=O)[O-])cs2)c1 + O (water)", "type": "nitration of the aromatic ring with nitric acid", "heat_of_reaction_kcal_per_mol": -29.1, "delta_g_kcal_per_mol": -27.3}